# Conformers of COC(=O)c1cc(C)cc(NC(=O)c2scnc2Cl)c1 (computed, gas phase, atoms numbered as in the SMILES, hydrogens last, from a machine-learned potential, ±0.1 kcal/mol)

conformer: shape, relative energy (kcal/mol)
1: C1-O2-C3-O4 0°; O2-C3-C5-C6 0°; C9-C10-N11-C12 -1°; C10-N11-C12-O13 0°; N11-C12-C14-S15 -179°, 0.00
2: C1-O2-C3-O4 0°; O2-C3-C5-C6 -180°; C9-C10-N11-C12 0°; C10-N11-C12-O13 0°; N11-C12-C14-S15 -180°, 0.15
3: C1-O2-C3-O4 0°; O2-C3-C5-C6 -179°; C9-C10-N11-C12 -175°; C10-N11-C12-O13 -1°; N11-C12-C14-S15 -177°, 0.65
4: C1-O2-C3-O4 0°; O2-C3-C5-C6 -3°; C9-C10-N11-C12 176°; C10-N11-C12-O13 1°; N11-C12-C14-S15 178°, 1.26